# Conformers, calculated (isolated molecules, atoms numbered as in the SMILES, hydrogens last, ±0.1 kcal/mol)

## C=C(C)/C=C(\C1CC1)P(C)C

| conformer | shape | energy above the lowest (kcal/mol) |
| --- | --- | --- |
| 1 | C1-C2-C4-C5 -180°; C4-C5-C6-C7 91°; C4-C5-P9-C10 12° | 0.00 |
| 2 | C1-C2-C4-C5 -40°; C4-C5-C6-C7 -123°; C4-C5-P9-C10 -24° | 0.01 |
| 3 | C1-C2-C4-C5 44°; C4-C5-C6-C7 40°; C4-C5-P9-C10 -13° | 1.19 |
| 4 | C1-C2-C4-C5 135°; C4-C5-C6-C7 -101°; C4-C5-P9-C10 149° | 1.56 |

## O=C(O)c1ccnc(NO)n1

| conformer | shape | energy above the lowest (kcal/mol) |
| --- | --- | --- |
| 1 | O1-C2-O3-H12 180°; O1-C2-C4-C5 -2°; N7-C8-N9-O10 -153°; C8-N9-O10-H16 -110°; hydrogen bond O3-H···N11 1.98 Å | 0.00 |
| 2 | O1-C2-O3-H12 -180°; O1-C2-C4-C5 1°; N7-C8-N9-O10 -18°; C8-N9-O10-H16 14°; hydrogen bond O3-H···N11 2.01 Å; hydrogen bond O10-H···N7 1.96 Å | 0.40 |
| 3 | O1-C2-O3-H12 0°; O1-C2-C4-C5 1°; N7-C8-N9-O10 -164°; C8-N9-O10-H16 -14°; hydrogen bond O10-H···N11 1.96 Å | 2.65 |
| 4 | O1-C2-O3-H12 0°; O1-C2-C4-C5 0°; N7-C8-N9-O10 -19°; C8-N9-O10-H16 15°; hydrogen bond O10-H···N7 1.96 Å | 2.99 |

## CC(=O)NCC[C@@H](CP(C)C)c1nccnn1

| conformer | shape | energy above the lowest (kcal/mol) |
| --- | --- | --- |
| 1 | C1-C2-N4-C5 -174°; C2-N4-C5-C6 122°; N4-C5-C6-C7 -51°; C5-C6-C7-C8 -170°; C6-C7-C8-P9 -169° | 0.00 |
| 2 | C1-C2-N4-C5 -178°; C2-N4-C5-C6 79°; N4-C5-C6-C7 -177°; C5-C6-C7-C8 174°; C6-C7-C8-P9 175° | 0.41 |
| 3 | C1-C2-N4-C5 -179°; C2-N4-C5-C6 78°; N4-C5-C6-C7 58°; C5-C6-C7-C8 58°; C6-C7-C8-P9 -96° | 0.53 |
| 4 | C1-C2-N4-C5 -176°; C2-N4-C5-C6 79°; N4-C5-C6-C7 -171°; C5-C6-C7-C8 178°; C6-C7-C8-P9 -57° | 1.31 |
| 5 | C1-C2-N4-C5 174°; C2-N4-C5-C6 -84°; N4-C5-C6-C7 -68°; C5-C6-C7-C8 -52°; C6-C7-C8-P9 -168°; hydrogen bond N4-H···N13 2.27 Å | 1.50 |

## C=CCO[C@@H]1CCCN1

| conformer | shape | energy above the lowest (kcal/mol) |
| --- | --- | --- |
| 1 | C1-C2-C3-O4 132°; C2-C3-O4-C5 -77°; C3-O4-C5-C6 -169° | 0.00 |
| 2 | C1-C2-C3-O4 0°; C2-C3-O4-C5 -179°; C3-O4-C5-C6 -80° | 0.06 |
| 3 | C1-C2-C3-O4 -2°; C2-C3-O4-C5 177°; C3-O4-C5-C6 -83° | 0.16 |
| 4 | C1-C2-C3-O4 -127°; C2-C3-O4-C5 -173°; C3-O4-C5-C6 -80° | 0.39 |
| 5 | C1-C2-C3-O4 126°; C2-C3-O4-C5 180°; C3-O4-C5-C6 -80° | 0.52 |

## CC(=O)[C@@H]1CC(=O)N(Cl)C1

| conformer | shape | energy above the lowest (kcal/mol) |
| --- | --- | --- |
| 1 | C1-C2-C4-C5 -59° | 0.00 |
| 2 | C1-C2-C4-C5 -173° | 0.18 |
| 3 | C1-C2-C4-C5 -75° | 0.74 |
| 4 | C1-C2-C4-C5 56° | 1.14 |
| 5 | C1-C2-C4-C5 73° | 1.81 |

## Cc1ccc(/C=C/N=[N+]=[N-])cc1

| conformer | shape | energy above the lowest (kcal/mol) |
| --- | --- | --- |
| 1 | C4-C5-C6-C7 8°; C6-C7-N8-N9 -180° | 0.00 |
| 2 | C4-C5-C6-C7 -171°; C6-C7-N8-N9 -179° | 0.02 |
| 3 | C4-C5-C6-C7 -9°; C6-C7-N8-N9 179° | 0.05 |